Enthalpies of homolysis, calculated (isolated molecules, 298.15 K, ±1.8 kJ/mol)

CC1CC1C(=O)O:

bond	radicals formed	enthalpy of homolysis (kJ/mol)
C-H	CC1[CH]C1C(=O)O + [H] (hydrogen atom)	462
O-H	CC1CC1C([O])=O + [H] (hydrogen atom)	458
C-O	CC1CC1[C]=O + [OH] (hydroxyl radical)	458
C-H	CC1C[C]1C(=O)O + [H] (hydrogen atom)	454
C-H	C[C]1CC1C(=O)O + [H] (hydrogen atom)	445
C-C	CC1[CH]C1 + O=[C]O	438
C-C	[CH3] (methyl radical) + O=C(O)C1[CH]C1	418
C-H	[CH2]C1CC1C(=O)O + [H] (hydrogen atom)	413

COc1cnc(C)nc1:

bond	radicals formed	enthalpy of homolysis (kJ/mol)
C-H	COc1[c]nc(C)nc1 + [H] (hydrogen atom)	437
C-C	COc1cn[c]nc1 + [CH3] (methyl radical)	432
C-O	C[O] (methoxy radical) + Cc1nc[c]cn1	425
C-H	[CH2]Oc1cnc(C)nc1 + [H] (hydrogen atom)	411
C-H	[CH2]c1ncc(OC)cn1 + [H] (hydrogen atom)	383
C-O	[CH3] (methyl radical) + Cc1ncc([O])cn1	275

CCCC(C)(C)C(C)C:

bond	radicals formed	enthalpy of homolysis (kJ/mol)
C-H	[CH2]CCC(C)(C)C(C)C + [H] (hydrogen atom)	424
C-H	[CH2]C(C)(CCC)C(C)C + [H] (hydrogen atom)	423
C-H	[CH2]C(C)C(C)(C)CCC + [H] (hydrogen atom)	422
C-H	CC[CH]C(C)(C)C(C)C + [H] (hydrogen atom)	412
C-H	C[CH]CC(C)(C)C(C)C + [H] (hydrogen atom)	411
C-H	CCCC(C)(C)[C](C)C + [H] (hydrogen atom)	402
C-C	[CH3] (methyl radical) + [CH2]CC(C)(C)C(C)C	371
C-C	[CH2]C (ethyl radical) + [CH2]C(C)(C)C(C)C	366
C-C	C[CH]C(C)(C)CCC + [CH3] (methyl radical)	359
C-C	CCC[C](C)C(C)C + [CH3] (methyl radical)	357
C-C	[CH2]CC + C[C](C)C(C)C	352
C-C	CCC[C](C)C + C[CH]C (isopropyl radical)	342

CC(N)CCCN:

bond	radicals formed	enthalpy of homolysis (kJ/mol)
C-H	[CH2]C(N)CCCN + [H] (hydrogen atom)	428
N-H	CC([NH])CCCN + [H] (hydrogen atom)	419
C-H	CC(N)[CH]CCN + [H] (hydrogen atom)	416
N-H	CC(N)CCC[NH] + [H] (hydrogen atom)	415
C-H	CC(N)C[CH]CN + [H] (hydrogen atom)	413
C-H	CC(N)CC[CH]N + [H] (hydrogen atom)	385
C-H	C[C](N)CCCN + [H] (hydrogen atom)	382
C-C	[CH2]C(C)N + [CH2]CN	375
C-N	C[CH]CCCN + [NH2] (amino radical)	359
C-N	[CH2]CCC(C)N + [NH2] (amino radical)	357
C-C	[CH3] (methyl radical) + N[CH]CCCN	345
C-C	C[CH]N + [CH2]CCN	344
C-C	[CH2]CC(C)N + [CH2]N	339

C1CC2NCC2O1:

bond	radicals formed	enthalpy of homolysis (kJ/mol)
C-H	C1CC2NC[C]2O1 + [H] (hydrogen atom)	427
C-H	[CH]1COC2CNC12 + [H] (hydrogen atom)	418
C-H	C1C[C]2NCC2O1 + [H] (hydrogen atom)	416
C-H	[CH]1CC2NCC2O1 + [H] (hydrogen atom)	399
N-H	C1CC2[N]CC2O1 + [H] (hydrogen atom)	396
C-H	[CH]1NC2CCOC12 + [H] (hydrogen atom)	390